**Geometry, computed (isolated molecules, Å, at the energy minimum)**

CCO/C(=N/[C@H]1CCc2oc(NC(C)=O)cc2C1)c1nnns1, C14H17N5O3S

Rotational constants (GHz): 0.504, 0.091, 0.082

40
CCO/C(=N/[C@H]1CCc2oc(NC(C)=O)cc2C1)c1nnns1 C14H17N5O3S
H 5.5475 5.4293 -1.7161
C 2.4086 2.7287 -0.2607
H -3.2081 -6.0374 -0.3090
H -0.4550 -1.2434 2.3328
O 2.0852 2.3464 1.0025
O -2.9435 -3.4424 -0.0318
C 1.2842 1.2385 0.8622
H 1.4904 0.3905 2.8060
H -1.9658 -3.6781 -1.8311
H 1.9650 2.0225 -2.2598
C 3.7070 4.4133 -1.4466
C 4.5874 5.6205 -1.2431
H 0.8954 -1.0596 -1.1875
H 1.0058 -1.4980 1.3725
N -5.2238 -0.7366 2.4045
H -1.3825 0.1207 0.4389
N -1.2349 -1.9227 -0.0866
C -3.0045 -5.4843 -1.2236
C 0.2741 -0.2126 -0.8865
H -1.2277 -4.5004 -0.4624
C -2.1789 -4.2578 -0.9340
H -3.9521 -5.2124 -1.6843
H -2.4630 -6.1355 -1.9076
C 0.7249 0.5406 2.0431
S -4.9742 -1.9652 1.3049
H -0.0778 1.1263 2.4989
C -0.6265 -0.6503 0.2698
C 0.1804 -0.8081 1.5630
H 4.1303 6.4686 -1.7472
C -3.3310 -1.5463 1.1992
N -4.1383 -0.1006 2.6500
C 1.8529 1.9218 -1.1973
O 3.4378 3.9768 -2.5473
N 3.2306 3.8441 -0.2964
N -3.0414 -0.5346 1.9818
C -2.3763 -2.2678 0.3251
H 4.7450 5.8677 -0.1956
H 3.4776 4.2407 0.5924
C 1.1129 0.9416 -0.4437
H -0.3376 0.0557 -1.7495

CCO/C(=N/[C@H]1CN[C@@H](C(C)=O)C1)[C@H]1CCCC[C@@H](C(=O)O)C1, C17H28N2O4

Rotational constants (GHz): 0.348, 0.123, 0.110

51
CCO/C(=N/[C@H]1CN[C@@H](C(C)=O)C1)[C@H]1CCCC[C@@H](C(=O)O)C1 C17H28N2O4
H 2.1641 -2.3097 -0.3540
C 3.8165 0.2121 -0.4382
H -2.2033 3.8927 0.7216
H -2.7404 1.8178 1.7542
H 0.9241 -0.4652 2.4502
H 1.7264 -1.9036 1.8548
H -0.5328 1.4968 0.7632
C -1.6342 -4.4511 0.5442
H 2.5274 0.0986 -2.1508
C 4.0697 -0.4471 0.9186
H 4.7679 0.4159 -0.9278
H -2.0941 3.3592 -1.9543
O -4.2336 3.7633 -1.6053
C 1.6336 -0.8261 1.7009
C 2.9771 -0.1479 1.9429
C 2.9548 -0.5880 -1.4154
H 5.0133 -0.0665 1.3114
N -1.4715 -0.3485 0.2846
C -3.9545 3.6317 -0.4331
H -1.9950 1.0245 -1.8517
H -0.2932 1.4886 -1.6663
C -2.6563 1.7693 0.6705
H -2.3574 -2.6442 -0.4115
C -1.8009 -2.9544 0.4721
O -0.4860 -2.3902 0.4168
H 4.2062 -1.5244 0.7992
H 3.3409 1.1810 -0.2689
C -4.9397 3.9275 0.6660
O 3.1166 -2.0973 -3.2330
H 3.7136 -2.7281 -3.6541
C 1.7929 -1.3782 -0.7859
C 3.7994 -1.5679 -2.1938
C -0.4119 -1.0465 0.3253
C -1.3756 1.0917 0.1928
H -2.6109 -4.9289 0.6012
H -3.4999 1.1939 0.2831
C -1.2912 1.6021 -1.2408
N -1.6468 3.0157 -1.1135
C -2.5813 3.1561 0.0040
H 1.0511 0.4577 0.0658
H -2.3200 -2.5550 1.3431
H -5.8830 4.2550 0.2413
H -5.0961 3.0383 1.2771
H -1.0599 -4.7331 1.4246
H -1.1184 -4.8238 -0.3387
C 1.0316 -0.6068 0.3039
H 3.3248 -0.4408 2.9356
H 2.8302 0.9362 1.9766
H -4.5386 4.7017 1.3204
H 1.1119 -1.6679 -1.5852
O 4.9328 -1.8866 -1.9437

CCO/C(=N\O)C1CNNC1, C6H13N3O2

Rotational constants (GHz): 1.580, 0.814, 0.613

24
CCO/C(=N\O)C1CNNC1 C6H13N3O2
H -1.2065 -3.4552 -1.3433
H -3.3076 1.6133 -1.5622
N -1.8105 1.5271 -0.4680
H -0.1673 -0.5591 1.8488
H 3.4129 0.8723 0.8459
H -1.7239 -1.1435 -2.1094
O -2.5834 0.9862 -1.5175
H -0.1260 -2.8167 -0.0980
C -1.2906 -1.3295 -1.1315
C 1.5941 1.6520 0.2035
H -0.2338 2.2487 1.2410
N 1.8799 -0.1702 1.6018
C -0.7529 0.8478 -0.2345
H 1.8118 -0.7600 0.7696
N 2.4926 1.0757 1.2130
H -2.0891 -1.3011 -0.3912
H 1.6950 1.1668 -0.7730
C 0.5198 0.2843 1.8749
H 1.7784 2.7181 0.0943
C -0.5368 -2.6346 -1.0897
C 0.1999 1.3574 0.7972
O -0.3357 -0.2920 -0.8272
H 0.2807 -2.6238 -1.8082
H 0.4991 0.7358 2.8637